Calculated effects of one substituent (isolated molecules, 298.15 K, ±2 kJ/mol):

Addition of methanol to the carbonyl group with CO:

substituent: molecule; product; reaction enthalpy (kJ/mol)
hydroxy: O=C(CO)COP(=O)(O)O; COC(O)(CO)COP(=O)(O)O; -54.4
methoxycarbonyl: COC(=O)CC(=O)COP(=O)(O)O; COC(=O)CC(O)(COP(=O)(O)O)OC; -46.3
H: CC(=O)COP(=O)(O)O; COC(C)(O)COP(=O)(O)O; -38.6
methoxy: COCC(=O)COP(=O)(O)O; COCC(O)(COP(=O)(O)O)OC; -47.6
methyl: CCC(=O)COP(=O)(O)O; CCC(O)(COP(=O)(O)O)OC; -39.9
methylthio: CSCC(=O)COP(=O)(O)O; COC(O)(COP(=O)(O)O)CSC; -43.1
ethyl: CCCC(=O)COP(=O)(O)O; CCCC(O)(COP(=O)(O)O)OC; -31.7

Bond dissociation enthalpy:

substituent: molecule; product; bond dissociation enthalpy (kJ/mol)
carboxy: O=C(O)C1CCN(C(=O)O)C(=O)C1; O=C(O)C1[CH]C(=O)N(C(=O)O)CC1 + [H]; 392.9
dimethylamino: CN(C)N1CCC(C(=O)O)CC1=O; CN(C)N1CCC(C(=O)O)[CH]C1=O + [H]; 397.4
aminomethyl: NCN1CCC(C(=O)O)CC1=O; NCN1CCC(C(=O)O)[CH]C1=O + [H]; 397.0
cyano: N#CN1CCC(C(=O)O)CC1=O; N#CN1CCC(C(=O)O)[CH]C1=O + [H]; 391.6
acetyl: CC(=O)N1CCC(C(=O)O)CC1=O; CC(=O)N1CCC(C(=O)O)[CH]C1=O + [H]; 390.0
formyl: O=CN1CCC(C(=O)O)CC1=O; O=CN1CCC(C(=O)O)[CH]C1=O + [H]; 390.8
amino: NN1CCC(C(=O)O)CC1=O; NN1CCC(C(=O)O)[CH]C1=O + [H]; 397.0
carbamoyl: NC(=O)N1CCC(C(=O)O)CC1=O; NC(=O)N1CCC(C(=O)O)[CH]C1=O + [H]; 390.9

Deprotonation enthalpy:

substituent: molecule; product; deprotonation enthalpy (kJ/mol)
methylthio: CSCC(N)CS(C)(=O)=O; CSCC([NH-])CS(C)(=O)=O; 1556.7
aminomethyl: CS(=O)(=O)CC(N)CCN; CS(=O)(=O)CC([NH-])CCN; 1573.0
ethynyl: C#CCC(N)CS(C)(=O)=O; C#CCC([NH-])CS(C)(=O)=O; 1552.1
fluoro: CS(=O)(=O)CC(N)CF; CS(=O)(=O)CC([NH-])CF; 1549.0
methoxycarbonyl: COC(=O)CC(N)CS(C)(=O)=O; COC(=O)CC([NH-])CS(C)(=O)=O; 1557.1
methyl: CCC(N)CS(C)(=O)=O; CCC([NH-])CS(C)(=O)=O; 1567.9
hydroxymethyl: CS(=O)(=O)CC(N)CCO; CS(=O)(=O)CC([NH-])CCO; 1538.3
acetamido: CC(=O)NCC(N)CS(C)(=O)=O; CC(=O)NCC([NH-])CS(C)(=O)=O; 1543.9